# Computed geometry of O=C(c1cncc(CCO)c1)n1cncc1OC(F)(F)F, C12H10F3N3O3 (gas phase, Å, at the energy minimum)

31
O=C(c1cncc(CCO)c1)n1cncc1OC(F)(F)F C12H10F3N3O3
C 2.688 1.420 0.196
C -2.155 0.820 -1.098
H -1.091 0.972 -3.524
H 3.886 0.233 1.520
H -2.500 -2.045 2.535
C -0.308 -2.658 0.663
F -1.185 -3.639 0.495
N -3.755 -0.429 1.843
H 2.437 2.170 0.948
H -0.002 1.058 0.626
C 0.253 1.105 -0.423
C -0.718 0.973 -1.408
C 2.985 0.115 0.914
N 0.919 1.231 -3.137
H -4.319 1.135 0.516
O 1.866 -0.190 1.735
F 0.797 -2.955 0.009
C -0.340 1.057 -2.749
C 1.841 1.345 -2.176
O -3.035 1.312 -1.757
F -0.025 -2.594 1.964
C 1.576 1.298 -0.808
C -2.652 -1.270 1.808
H 2.859 1.492 -2.517
C -3.647 0.348 0.809
C -1.883 -0.953 0.735
N -2.502 0.095 0.077
H 2.010 -1.040 2.154
H 3.157 -0.682 0.185
H 3.596 1.753 -0.308
O -0.753 -1.480 0.174

Rotational constants (GHz): 0.375, 0.306, 0.213